Calculated tautomeric equilibria (gas phase, 298.15 K, ±3 kJ/mol):

tautomer A	tautomer B	ΔH (A to B) (kJ/mol)	ΔG (A to B) (kJ/mol)	B at equilibrium (%)
N#CCC(O)C(O)=Cc1ccc(Cl)cc1	N#CCC(O)C(=O)Cc1ccc(Cl)cc1	-32.8	-32.7	>99
N#CC=C(O)C(O)Cc1ccc(Cl)cc1	N#CCC(O)C(=O)Cc1ccc(Cl)cc1	-20.2	-21.2	>99
N#CCC(=O)C(O)Cc1ccc(Cl)cc1	N#CCC(O)C(=O)Cc1ccc(Cl)cc1	-7.4	-8.2	96
N#CCC(O)=C(O)Cc1ccc(Cl)cc1	N#CCC(O)C(=O)Cc1ccc(Cl)cc1	-38.7	-37.7	>99